Reaction energies, calculated (gas phase, 298.15 K, from a machine-learned potential, ±1 kcal/mol)

reaction: type, heat of reaction (kcal/mol), Gibbs energy of reaction (kcal/mol)
- CC(C)(C)n1ncc(C=Nc2ccccc2NN)n1 + methane (C) -> C=Nc1ccccc1NN + Cc1cnn(C(C)(C)C)n1: exchange of groups with methane, 10.4, 6.8
- CC(C)(C)n1ncc(C=Nc2ccccc2NN)n1 + chlorine (ClCl) -> CC(C)(C)n1ncc(C=Nc2cccc(Cl)c2NN)n1 + hydrogen chloride (Cl): chlorination of the aromatic ring, -26.4, -25.8
- CC(C)(C)n1ncc(C=Nc2ccccc2NN)n1 + hydrogen ([H][H]) -> CC(C)(C)n1ncc(CNc2ccccc2NN)n1: hydrogenation of the C=N bond, -18.0, -8.8
- CC(C)(C)n1ncc(C=Nc2ccccc2NN)n1 + chlorine (ClCl) -> CC(C)(CCl)n1ncc(C=Nc2ccccc2NN)n1 + hydrogen chloride (Cl): chlorination of a saturated carbon, -26.6, -25.8